# Heats of reaction (computed, isolated molecules, 298.15 K, machine-learned potential, ±3 kJ/mol)

reaction: type; heat of reaction (kJ/mol)
CC(=O)OCCC(C)CN + C → CCCN + CCCOC(C)=O: exchange of groups with methane; 17.5
CC(=O)OCCC(C)CN + ClCl → CC(=O)OCCC(C)(Cl)CN + Cl: chlorination of a saturated carbon; -138.6
CC(=O)OCCC(C)CN + ClCl → CC(CN)CCOC(=O)CCl + Cl: chlorination of a saturated carbon; -97.3
CC(=O)OCCC(C)CN + O → CC(=O)O + CC(CN)CCO: hydrolysis of the C(=O)-O bond; 6.8
CC(=O)OCCC(C)CN + C → CC(C)CN + CCOC(C)=O: exchange of groups with methane; 10.3
CC(=O)OCCC(C)CO + C → CCCCOC(C)=O + CCO: exchange of groups with methane; 20.7
CC(=O)OCCC(C)CO + ClCl → CC(=O)OCCC(C)(Cl)CO + Cl: chlorination of a saturated carbon; -137.4
CC(=O)OCCC(C)CO → C=C(C)CCOC(C)=O + O: loss of water; 28.6
CC(=O)OCCC(C)CO → CC(=O)OCCC(C)C=O + [H][H]: loss of hydrogen from the alcohol; 73.3
CC(=O)OCCC(C)CO + ClCl → CC(CO)CCOC(=O)CCl + Cl: chlorination of a saturated carbon; -93.9
CC(=O)OCCC(C)CO + O → CC(=O)O + CC(CO)CCO: hydrolysis of the C(=O)-O bond; 16.9
CC(=O)OCCC(C)CO + C → CCC(C)CO + COC(C)=O: exchange of groups with methane; 28.3